## Effects of one substituent (calculated, gas phase, 298.15 K, from a machine-learned potential, ±2 kJ/mol)

### Bond dissociation enthalpy

substituent	molecule	product	bond dissociation enthalpy (kJ/mol)
amino	Nc1ccc2ccc(Cc3ccccc3)cc2n1	Nc1ccc2[c]cc(Cc3ccccc3)cc2n1 + [H]	470.6
methyl	Cc1ccc2ccc(Cc3ccccc3)cc2n1	Cc1ccc2[c]cc(Cc3ccccc3)cc2n1 + [H]	471.1
H	c1ccc(Cc2ccc3cccnc3c2)cc1	[c]1cc(Cc2ccccc2)cc2ncccc12 + [H]	471.5
hydroxy	Oc1ccc2ccc(Cc3ccccc3)cc2n1	Oc1ccc2[c]cc(Cc3ccccc3)cc2n1 + [H]	471.8
mercapto	Sc1ccc2ccc(Cc3ccccc3)cc2n1	Sc1ccc2[c]cc(Cc3ccccc3)cc2n1 + [H]	471.9
fluoro	Fc1ccc2ccc(Cc3ccccc3)cc2n1	Fc1ccc2[c]cc(Cc3ccccc3)cc2n1 + [H]	472.3
chloro	Clc1ccc2ccc(Cc3ccccc3)cc2n1	Clc1ccc2[c]cc(Cc3ccccc3)cc2n1 + [H]	472.4
bromo	Brc1ccc2ccc(Cc3ccccc3)cc2n1	Brc1ccc2[c]cc(Cc3ccccc3)cc2n1 + [H]	472.5

### Deprotonation enthalpy

substituent	molecule	product	deprotonation enthalpy (kJ/mol)
carboxymethyl	C[Si](C)(C)c1cc(CC(=O)O)n[nH]1	C[Si](C)(C)c1cc(CC(=O)O)n[n-]1	1393.6
acetyl	CC(=O)c1cc([Si](C)(C)C)[nH]n1	CC(=O)c1cc([Si](C)(C)C)[n-]n1	1421.0
difluoromethyl	C[Si](C)(C)c1cc(C(F)F)n[nH]1	C[Si](C)(C)c1cc(C(F)F)n[n-]1	1426.9
2-oxopropyl	CC(=O)Cc1cc([Si](C)(C)C)[nH]n1	CC(=O)Cc1cc([Si](C)(C)C)[n-]n1	1439.3
silyl	C[Si](C)(C)c1cc([SiH3])n[nH]1	C[Si](C)(C)c1cc([SiH3])n[n-]1	1441.3
oxiranyl	C[Si](C)(C)c1cc(C2CO2)n[nH]1	C[Si](C)(C)c1cc(C2CO2)n[n-]1	1450.3
propargyl	C#CCc1cc([Si](C)(C)C)[nH]n1	C#CCc1cc([Si](C)(C)C)[n-]n1	1457.3
H	C[Si](C)(C)c1ccn[nH]1	C[Si](C)(C)c1ccn[n-]1	1468.6

### Proton affinity

substituent	molecule	product	proton affinity (kJ/mol)
cyano	N#CC(O)C(=O)OCCc1ccccc1	N#CC([OH2+])C(=O)OCCc1ccccc1	770.9
bromo	O=C(OCCc1ccccc1)C(O)Br	O=C(OCCc1ccccc1)C([OH2+])Br	776.7
chloro	O=C(OCCc1ccccc1)C(O)Cl	O=C(OCCc1ccccc1)C([OH2+])Cl	783.0
methyl	CC(O)C(=O)OCCc1ccccc1	CC([OH2+])C(=O)OCCc1ccccc1	827.5
vinyl	C=CC(O)C(=O)OCCc1ccccc1	C=CC([OH2+])C(=O)OCCc1ccccc1	828.8
isopropyl	CC(C)C(O)C(=O)OCCc1ccccc1	CC(C)C([OH2+])C(=O)OCCc1ccccc1	830.2
tert-butyl	CC(C)(C)C(O)C(=O)OCCc1ccccc1	CC(C)(C)C([OH2+])C(=O)OCCc1ccccc1	840.8
methoxycarbonyl	COC(=O)C(O)C(=O)OCCc1ccccc1	COC(=O)C([OH2+])C(=O)OCCc1ccccc1	842.8